Bond strengths, computed (gas phase, 298.15 K, machine-learned potential, ±0.02 eV):

**CC(=O)OC1COCO1**

bond: radicals formed, bond dissociation enthalpy (eV)
- C-H: CC(=O)O[C]1COCO1 + hydrogen atom ([H]), 4.320
- C-H: [CH2]C(=O)OC1COCO1 + hydrogen atom ([H]), 4.271
- C-O: acetyl radical (C[C]=O) + [O]C1COCO1, 4.227
- C-H: CC(=O)OC1[CH]OCO1 + hydrogen atom ([H]), 4.140
- C-H: CC(=O)OC1CO[CH]O1 + hydrogen atom ([H]), 4.118
- C-C: methyl radical ([CH3]) + O=[C]OC1COCO1, 4.086
- C-O: CC([O])=O + [CH]1COCO1, 3.922

**CC1COCO1**

- C-H: [CH2]C1COCO1 + hydrogen atom ([H]), 4.458
- C-H: CC1[CH]OCO1 + hydrogen atom ([H]), 4.134
- C-H: C[C]1COCO1 + hydrogen atom ([H]), 4.089
- C-H: CC1CO[CH]O1 + hydrogen atom ([H]), 4.064
- C-C: methyl radical ([CH3]) + [CH]1COCO1, 3.806

**COC(=O)C1COCO1**

- C-O: methoxy radical (C[O]) + O=[C]C1COCO1, 4.330
- C-H: [CH2]OC(=O)C1COCO1 + hydrogen atom ([H]), 4.324
- C-H: COC(=O)C1[CH]OCO1 + hydrogen atom ([H]), 4.115
- C-H: COC(=O)C1CO[CH]O1 + hydrogen atom ([H]), 4.101
- C-O: methyl radical ([CH3]) + [O]C(=O)C1COCO1, 3.835
- C-C: CO[C]=O + [CH]1COCO1, 3.783
- C-H: COC(=O)[C]1COCO1 + hydrogen atom ([H]), 3.733

**CP(C)C1COCO1**

- C-H: [CH2]P(C)C1COCO1 + hydrogen atom ([H]), 4.266
- C-H: CP(C)C1[CH]OCO1 + hydrogen atom ([H]), 4.085
- C-H: CP(C)C1CO[CH]O1 + hydrogen atom ([H]), 4.051
- C-H: CP(C)[C]1COCO1 + hydrogen atom ([H]), 3.926
- C-P: methyl radical ([CH3]) + C[P]C1COCO1, 3.290
- C-P: C[P]C + [CH]1COCO1, 2.960

**CS(=O)(=O)C1COCO1**

- C-H: [CH2]S(=O)(=O)C1COCO1 + hydrogen atom ([H]), 4.546
- C-H: CS(=O)(=O)[C]1COCO1 + hydrogen atom ([H]), 4.191
- C-H: CS(=O)(=O)C1CO[CH]O1 + hydrogen atom ([H]), 4.181
- C-H: CS(=O)(=O)C1[CH]OCO1 + hydrogen atom ([H]), 4.119
- C-S: methyl radical ([CH3]) + O=[S](=O)C1COCO1, 3.109
- C-S: C[S](=O)=O + [CH]1COCO1, 2.933

**CS(=O)C1COCO1**

- C-H: [CH2]S(=O)C1COCO1 + hydrogen atom ([H]), 4.414
- C-H: CS(=O)[C]1COCO1 + hydrogen atom ([H]), 4.149
- C-H: CS(=O)C1[CH]OCO1 + hydrogen atom ([H]), 4.126
- C-H: CS(=O)C1CO[CH]O1 + hydrogen atom ([H]), 4.104
- C-S: methyl radical ([CH3]) + O=[S]C1COCO1, 2.425
- C-S: C[S]=O + [CH]1COCO1, 2.195

**CSC1COCO1**

- C-H: CSC1CO[CH]O1 + hydrogen atom ([H]), 4.129
- C-H: [CH2]SC1COCO1 + hydrogen atom ([H]), 4.123
- C-H: CSC1[CH]OCO1 + hydrogen atom ([H]), 4.105
- C-H: CS[C]1COCO1 + hydrogen atom ([H]), 4.051
- C-S: methyl radical ([CH3]) + [S]C1COCO1, 3.270
- C-S: C[S] + [CH]1COCO1, 3.091

**ClC1COCO1**

- C-H: Cl[C]1COCO1 + hydrogen atom ([H]), 4.206
- C-H: ClC1CO[CH]O1 + hydrogen atom ([H]), 4.118
- C-H: ClC1[CH]OCO1 + hydrogen atom ([H]), 4.048
- C-Cl: chlorine atom ([Cl]) + [CH]1COCO1, 3.599